**Enthalpies of homolysis (calculated, gas phase, 298.15 K, ±0.6 kcal/mol)**

C=CCCC(C=C)S(C)(=O)=O

bond: radicals formed, enthalpy of homolysis (kcal/mol)
C-S: C=C[CH]CCC=C + C[S](=O)=O, 58.8
C-S: C=CCCC(C=C)[S](=O)=O + methyl radical ([CH3]), 71.5
C-C: allyl radical ([CH2]C=C) + [CH2]C(C=C)S(C)(=O)=O, 75.3
C-C: [CH2]CC=C + C=C[CH]S(C)(=O)=O, 77.9
C-H: C=CCC[C](C=C)S(C)(=O)=O + hydrogen atom ([H]), 85.3
C-H: C=C[CH]CC(C=C)S(C)(=O)=O + hydrogen atom ([H]), 85.8
C-H: C=CC[CH]C(C=C)S(C)(=O)=O + hydrogen atom ([H]), 99.7
C-C: vinyl radical ([CH]=C) + [CH2]CC(C=C)S(C)(=O)=O, 100.6
C-C: C=CCC[CH]S(C)(=O)=O + vinyl radical ([CH]=C), 101.2
C-H: [CH2]S(=O)(=O)C(C=C)CCC=C + hydrogen atom ([H]), 104.6
C-H: C=[C]CCC(C=C)S(C)(=O)=O + hydrogen atom ([H]), 107.5
C-H: C=[C]C(CCC=C)S(C)(=O)=O + hydrogen atom ([H]), 108.4
C-H: [CH]=CCCC(C=C)S(C)(=O)=O + hydrogen atom ([H]), 111.1
C-H: [CH]=CC(CCC=C)S(C)(=O)=O + hydrogen atom ([H]), 111.1

C=CCCC(C=C)[N+](=O)[O-]

C-N: C=C[CH]CCC=C + O=[N+][O-], 49.0
C-C: [CH2]CC=C + C=C[CH][N+](=O)[O-], 76.2
C-C: allyl radical ([CH2]C=C) + [CH2]C(C=C)[N+](=O)[O-], 77.3
C-H: C=CCC[C](C=C)[N+](=O)[O-] + hydrogen atom ([H]), 83.4
C-H: C=C[CH]CC(C=C)[N+](=O)[O-] + hydrogen atom ([H]), 86.6
C-C: C=CCC[CH][N+](=O)[O-] + vinyl radical ([CH]=C), 97.8
C-H: C=CC[CH]C(C=C)[N+](=O)[O-] + hydrogen atom ([H]), 100.2
C-C: vinyl radical ([CH]=C) + [CH2]CC(C=C)[N+](=O)[O-], 101.4
C-H: C=[C]CCC(C=C)[N+](=O)[O-] + hydrogen atom ([H]), 108.0
C-H: C=[C]C(CCC=C)[N+](=O)[O-] + hydrogen atom ([H]), 110.9
C-H: [CH]=CCCC(C=C)[N+](=O)[O-] + hydrogen atom ([H]), 111.6
C-H: [CH]=CC(CCC=C)[N+](=O)[O-] + hydrogen atom ([H]), 112.2

C=CCCC(C=C)[Si](C)(C)C

C-C: allyl radical ([CH2]C=C) + [CH2]C(C=C)[Si](C)(C)C, 72.3
C-C: [CH2]CC=C + C=C[CH][Si](C)(C)C, 73.1
C-Si: C=C[CH]CCC=C + C[Si](C)C, 75.2
C-H: C=CCC[C](C=C)[Si](C)(C)C + hydrogen atom ([H]), 84.2
C-H: C=C[CH]CC(C=C)[Si](C)(C)C + hydrogen atom ([H]), 85.6
C-Si: C=CCCC(C=C)[Si](C)C + methyl radical ([CH3]), 92.6
C-H: C=CC[CH]C(C=C)[Si](C)(C)C + hydrogen atom ([H]), 97.2
C-C: C=CCC[CH][Si](C)(C)C + vinyl radical ([CH]=C), 97.7
C-C: vinyl radical ([CH]=C) + [CH2]CC(C=C)[Si](C)(C)C, 100.4
C-H: [CH2][Si](C)(C)C(C=C)CCC=C + hydrogen atom ([H]), 101.3
C-H: C=[C]C(CCC=C)[Si](C)(C)C + hydrogen atom ([H]), 106.5
C-H: C=[C]CCC(C=C)[Si](C)(C)C + hydrogen atom ([H]), 107.1
C-H: [CH]=CC(CCC=C)[Si](C)(C)C + hydrogen atom ([H]), 110.7
C-H: [CH]=CCCC(C=C)[Si](C)(C)C + hydrogen atom ([H]), 110.9

C=CCCC(C=C)c1ccc(C(F)(F)F)cc1

C-C: [CH2]CC=C + C=C[CH]c1ccc(C(F)(F)F)cc1, 68.0
C-C: allyl radical ([CH2]C=C) + [CH2]C(C=C)c1ccc(C(F)(F)F)cc1, 76.1
C-H: C=CCC[C](C=C)c1ccc(C(F)(F)F)cc1 + hydrogen atom ([H]), 81.2
C-H: C=C[CH]CC(C=C)c1ccc(C(F)(F)F)cc1 + hydrogen atom ([H]), 85.7
C-C: C=CCC[CH]c1ccc(C(F)(F)F)cc1 + vinyl radical ([CH]=C), 88.4
C-C: C=C[CH]CCC=C + FC(F)(F)c1cc[c]cc1, 89.2
C-H: C=CC[CH]C(C=C)c1ccc(C(F)(F)F)cc1 + hydrogen atom ([H]), 99.7
C-C: vinyl radical ([CH]=C) + [CH2]CC(C=C)c1ccc(C(F)(F)F)cc1, 101.2
C-H: C=[C]C(CCC=C)c1ccc(C(F)(F)F)cc1 + hydrogen atom ([H]), 107.6
C-H: C=[C]CCC(C=C)c1ccc(C(F)(F)F)cc1 + hydrogen atom ([H]), 107.7
C-H: [CH]=CC(CCC=C)c1ccc(C(F)(F)F)cc1 + hydrogen atom ([H]), 110.6
C-C: C=CCCC(C=C)c1cc[c]cc1 + F[C](F)F, 111.1
C-H: [CH]=CCCC(C=C)c1ccc(C(F)(F)F)cc1 + hydrogen atom ([H]), 111.2
C-H: C=CCCC(C=C)c1[c]cc(C(F)(F)F)cc1 + hydrogen atom ([H]), 112.7
C-H: C=CCCC(C=C)c1c[c]c(C(F)(F)F)cc1 + hydrogen atom ([H]), 113.9
C-F: C=CCCC(C=C)c1ccc([C](F)F)cc1 + fluorine atom ([F]), 119.5

C=CCCC(C=C)c1ccc(C)cc1

C-C: [CH2]CC=C + C=C[CH]c1ccc(C)cc1, 67.6
C-C: allyl radical ([CH2]C=C) + [CH2]C(C=C)c1ccc(C)cc1, 76.0
C-H: C=CCC[C](C=C)c1ccc(C)cc1 + hydrogen atom ([H]), 79.1
C-H: C=C[CH]CC(C=C)c1ccc(C)cc1 + hydrogen atom ([H]), 85.9
C-C: C=CCC[CH]c1ccc(C)cc1 + vinyl radical ([CH]=C), 88.1
C-C: C=C[CH]CCC=C + Cc1cc[c]cc1, 88.6
C-H: [CH2]c1ccc(C(C=C)CCC=C)cc1 + hydrogen atom ([H]), 89.8
C-H: C=CC[CH]C(C=C)c1ccc(C)cc1 + hydrogen atom ([H]), 99.7
C-C: vinyl radical ([CH]=C) + [CH2]CC(C=C)c1ccc(C)cc1, 101.1
C-C: C=CCCC(C=C)c1cc[c]cc1 + methyl radical ([CH3]), 103.2
C-H: C=[C]C(CCC=C)c1ccc(C)cc1 + hydrogen atom ([H]), 107.3
C-H: C=[C]CCC(C=C)c1ccc(C)cc1 + hydrogen atom ([H]), 107.6
C-H: [CH]=CC(CCC=C)c1ccc(C)cc1 + hydrogen atom ([H]), 111.1
C-H: [CH]=CCCC(C=C)c1ccc(C)cc1 + hydrogen atom ([H]), 111.4
C-H: C=CCCC(C=C)c1[c]cc(C)cc1 + hydrogen atom ([H]), 111.7
C-H: C=CCCC(C=C)c1c[c]c(C)cc1 + hydrogen atom ([H]), 112.2

C=CCCC(C=C)c1ccc(Cl)cc1

C-C: [CH2]CC=C + C=C[CH]c1ccc(Cl)cc1, 67.8
C-C: allyl radical ([CH2]C=C) + [CH2]C(C=C)c1ccc(Cl)cc1, 76.1
C-H: C=CCC[C](C=C)c1ccc(Cl)cc1 + hydrogen atom ([H]), 81.1
C-H: C=C[CH]CC(C=C)c1ccc(Cl)cc1 + hydrogen atom ([H]), 85.7
C-C: C=CCC[CH]c1ccc(Cl)cc1 + vinyl radical ([CH]=C), 88.3
C-C: C=C[CH]CCC=C + Clc1cc[c]cc1, 89.3
C-Cl: C=CCCC(C=C)c1cc[c]cc1 + chlorine atom ([Cl]), 97.2
C-H: C=CC[CH]C(C=C)c1ccc(Cl)cc1 + hydrogen atom ([H]), 99.6
C-C: vinyl radical ([CH]=C) + [CH2]CC(C=C)c1ccc(Cl)cc1, 101.1
C-H: C=[C]C(CCC=C)c1ccc(Cl)cc1 + hydrogen atom ([H]), 107.5
C-H: C=[C]CCC(C=C)c1ccc(Cl)cc1 + hydrogen atom ([H]), 107.6
C-H: [CH]=CC(CCC=C)c1ccc(Cl)cc1 + hydrogen atom ([H]), 110.6
C-H: [CH]=CCCC(C=C)c1ccc(Cl)cc1 + hydrogen atom ([H]), 111.2
C-H: C=CCCC(C=C)c1[c]cc(Cl)cc1 + hydrogen atom ([H]), 113.0
C-H: C=CCCC(C=C)c1c[c]c(Cl)cc1 + hydrogen atom ([H]), 114.2